Distorted molecules, calculated positions (Å), relaxed positions (Å), forces (eV/Å, ±0.009) and work on the way back, half of force times distance (eV). Atoms in the order of the SMILES, hydrogens last

## C=C(C)[C@H]1N[C@@H]1SC

Positions:
C1 0.187 -0.232 -2.751
C2 -0.386 -1.007 -1.587
C3 -1.414 -1.747 -1.335
C4 0.291 -0.668 -0.138
N5 1.517 0.151 -0.055
C6 0.217 0.526 0.594
S7 0.081 0.185 2.448
C8 0.706 2.162 2.830
H9 -0.266 -0.486 -3.585
H10 1.141 0.213 -2.593
H11 -2.037 -2.143 -2.617
H12 -2.160 -1.449 -0.803
H13 -1.272 -2.881 -0.907
H14 0.533 -1.708 0.513
H15 2.201 0.012 0.611
H16 -0.603 1.130 0.191
H17 1.613 2.210 2.628
H18 0.012 2.734 2.282
H19 0.575 2.147 3.990

Relaxed positions:
C1 0.145 -0.342 -2.578
C2 -0.315 -0.920 -1.468
C3 -1.517 -1.815 -1.435
C4 0.332 -0.697 -0.149
N5 1.362 0.341 -0.049
C6 0.074 0.541 0.630
S7 -0.043 0.403 2.390
C8 0.603 2.024 2.844
H9 -0.346 -0.502 -3.528
H10 1.013 0.299 -2.542
H11 -1.945 -1.931 -2.428
H12 -2.282 -1.410 -0.770
H13 -1.254 -2.804 -1.056
H14 0.476 -1.588 0.454
H15 2.049 0.054 0.642
H16 -0.542 1.308 0.176
H17 1.617 2.155 2.473
H18 -0.038 2.814 2.461
H19 0.610 2.069 3.930

Forces:
C1 -1.191 -3.468 8.418
C2 10.685 9.232 -1.622
C3 -4.874 -11.232 -5.816
C4 2.910 -6.716 -0.907
N5 -3.567 2.731 -2.813
C6 -0.944 -0.134 2.417
S7 1.048 3.430 -1.488
C8 -8.238 -4.046 4.924
H9 -1.734 -0.641 -4.354
H10 0.219 0.500 -0.090
H11 1.487 1.175 3.491
H12 -4.520 2.451 3.243
H13 0.389 2.588 -0.953
H14 -1.376 2.556 -1.698
H15 1.194 -1.148 1.866
H16 1.152 1.060 0.195
H17 7.921 0.431 -2.238
H18 -0.548 0.710 -0.333
H19 -0.013 0.522 -2.244

Work:
C1 0.944
C2 0.684
C3 0.924
C4 0.162
N5 0.527
C6 0.110
S7 0.352
C8 0.738
H9 -0.050
H10 0.005
H11 0.523
H12 0.377
H13 0.174
H14 0.243
H15 -0.086
H16 0.128
H17 0.177
H18 0.012
H19 0.047

Sum of the work: 5.992 eV. Energy above the relaxed shape: 6.612 eV

## Cc1ccc(CC#Cc2ccco2)cc1

Positions:
C1 1.050 -3.374 -3.370
C2 0.902 -2.706 -2.089
C3 0.123 -1.568 -1.956
C4 -0.011 -0.945 -0.711
C5 0.588 -1.443 0.421
C6 0.452 -0.780 1.729
C7 -0.115 0.537 1.748
C8 -0.538 1.680 1.679
C9 -1.065 3.001 1.653
C10 -0.918 4.053 2.557
C11 -1.696 5.155 1.974
C12 -2.250 4.646 0.813
O13 -1.858 3.325 0.627
C14 1.366 -2.534 0.261
C15 1.516 -3.219 -0.952
H16 1.738 -4.276 -3.357
H17 0.080 -3.727 -3.800
H18 1.496 -2.700 -4.172
H19 -0.360 -1.122 -2.842
H20 -0.588 0.008 -0.706
H21 -0.219 -1.389 2.353
H22 1.436 -0.758 2.253
H23 -0.399 4.078 3.446
H24 -1.844 6.094 2.358
H25 -2.884 5.029 0.046
H26 1.858 -2.957 1.157
H27 2.136 -4.066 -1.009

Relaxed positions:
C1 1.062 -3.381 -3.436
C2 0.908 -2.703 -2.103
C3 0.136 -1.550 -1.976
C4 -0.016 -0.916 -0.749
C5 0.604 -1.423 0.390
C6 0.436 -0.791 1.757
C7 -0.092 0.568 1.731
C8 -0.542 1.690 1.700
C9 -1.065 3.002 1.678
C10 -0.943 4.055 2.535
C11 -1.712 5.119 1.974
C12 -2.238 4.634 0.822
O13 -1.859 3.347 0.621
C14 1.380 -2.573 0.268
C15 1.529 -3.204 -0.960
H16 1.712 -4.251 -3.360
H17 0.097 -3.713 -3.817
H18 1.491 -2.703 -4.174
H19 -0.354 -1.139 -2.850
H20 -0.614 -0.017 -0.675
H21 -0.229 -1.414 2.360
H22 1.400 -0.784 2.269
H23 -0.376 4.057 3.447
H24 -1.852 6.107 2.373
H25 -2.875 5.056 0.067
H26 1.875 -2.980 1.142
H27 2.138 -4.096 -1.033

Forces:
C1 0.842 -1.238 -3.092
C2 -0.012 -0.142 0.904
C3 -0.244 0.667 0.076
C4 -1.215 1.417 -1.576
C5 -0.402 1.155 -0.929
C6 0.341 -0.578 1.913
C7 -0.442 2.054 -0.523
C8 0.190 -0.810 0.172
C9 0.781 0.305 1.745
C10 -2.014 0.308 -3.295
C11 0.280 -3.655 -1.462
C12 1.036 -0.553 1.185
O13 -0.600 1.352 -0.344
C14 1.450 -2.604 0.885
C15 -0.704 1.720 0.484
H16 -0.836 1.036 0.261
H17 0.641 0.277 0.427
H18 -0.557 -0.615 1.003
H19 0.274 -0.291 0.556
H20 0.452 -0.905 0.323
H21 0.292 -0.126 0.040
H22 -0.618 -0.052 -0.306
H23 1.054 -0.152 1.539
H24 -0.254 1.935 0.774
H25 -0.168 0.182 -0.146
H26 -0.173 0.253 -0.564
H27 0.607 -0.940 -0.053

Work:
C1 0.111
C2 -0.007
C3 0.004
C4 0.054
C5 0.023
C6 0.027
C7 0.031
C8 -0.003
C9 0.022
C10 0.062
C11 0.064
C12 0.015
O13 0.016
C14 0.064
C15 0.006
H16 0.023
H17 0.004
H18 0.001
H19 0.001
H20 0.010
H21 0.000
H22 0.009
H23 0.014
H24 0.019
H25 0.000
H26 0.000
H27 0.015

Sum of the work: 0.588 eV. Energy above the relaxed shape: 0.588 eV